Reaction enthalpies from bond strengths (calculated, isolated molecules, 298.15 K, bond dissociation enthalpies in kcal/mol, ±0.5 kcal/mol):

Nc1ccc(CO)o1 + ClCl -> Nc1cc(Cl)c(CO)o1 + Cl; broken C-H in Nc1ccc(CO)o1 119.6, Cl-Cl in ClCl 57.8; formed C-Cl in Nc1cc(Cl)c(CO)o1 101.8, H-Cl in Cl 103.0; ΔH 177.4 - 204.8 = -27.4 kcal/mol

C=COS(C)(=O)=O + N -> CS(N)(=O)=O + C=CO; broken S-O in C=COS(C)(=O)=O 56.0, N-H in N 107.2; formed S-N in CS(N)(=O)=O 78.4, O-H in C=CO 85.5; ΔH 163.2 - 163.9 = -0.7 kcal/mol